**Conformers of C[C@@H](CO)O[C@@H]1c2c(cnnc2N(C)C)[C@@H]1C(C)(C)CF (computed, isolated molecules, atoms numbered as in the SMILES, hydrogens last, ±0.004 eV)**

| conformer | shape | relative energy (eV) |
| --- | --- | --- |
| 1 | C1-C2-C3-O4 63°; C2-C3-O4-H28 57°; C1-C2-O5-C6 72°; C2-O5-C6-C7 -149°; N11-C12-N13-C14 148° | 0.000 |
| 2 | C1-C2-C3-O4 68°; C2-C3-O4-H28 67°; C1-C2-O5-C6 83°; C2-O5-C6-C7 -152°; N11-C12-N13-C14 151° | 0.081 |
| 3 | C1-C2-C3-O4 -68°; C2-C3-O4-H28 -72°; C1-C2-O5-C6 162°; C2-O5-C6-C7 -123°; N11-C12-N13-C14 3° | 0.085 |
| 4 | C1-C2-C3-O4 -174°; C2-C3-O4-H28 -84°; C1-C2-O5-C6 -62°; C2-O5-C6-C7 -120°; N11-C12-N13-C14 17° | 0.119 |
| 5 | C1-C2-C3-O4 -62°; C2-C3-O4-H28 79°; C1-C2-O5-C6 77°; C2-O5-C6-C7 -155°; N11-C12-N13-C14 -163° | 0.123 |